Electron affinities of radicals (calculated, isolated molecules, 298.15 K, ±0.02 eV):

radical: anion | electron affinity (eV)
[CH2]S(=O)(=O)c1ccc(N)nn1: [CH2-]S(=O)(=O)c1ccc(N)nn1 | 2.416
[CH2]S(=O)(=O)c1ccc(O)nn1: [CH2-]S(=O)(=O)c1ccc(O)nn1 | 2.574
[CH2]S(=O)(=O)c1ccc(Cc2ccccc2)nn1: [CH2-]S(=O)(=O)c1ccc(Cc2ccccc2)nn1 | 2.577
[CH2]S(=O)(=O)c1ccc(F)nn1: [CH2-]S(=O)(=O)c1ccc(F)nn1 | 2.745
[CH2]S(=O)(=O)c1ccc(Cl)nn1: [CH2-]S(=O)(=O)c1ccc(Cl)nn1 | 2.785
[CH2]S(=O)(=O)c1ccc(C(N)=O)nn1: [CH2-]S(=O)(=O)c1ccc(C(N)=O)nn1 | 2.817
[CH2]S(=O)(=O)c1ccc(C(F)(F)F)nn1: [CH2-]S(=O)(=O)c1ccc(C(F)(F)F)nn1 | 2.919
CS(=O)(=O)c1ccc([NH])nn1: CS(=O)(=O)c1ccc([NH-])nn1 | 3.139
CSc1ccc(C([NH])=O)nn1: CSc1ccc(C([NH-])=O)nn1 | 3.181
CS(=O)(=O)c1ccc(C([NH])=O)nn1: CS(=O)(=O)c1ccc(C([NH-])=O)nn1 | 3.600
CS(=O)(=O)c1ccc([O])nn1: CS(=O)(=O)c1ccc([O-])nn1 | 3.883